Effects of one substituent, computed (gas phase, 298.15 K, ±2 kJ/mol)

Bond dissociation enthalpy

substituent: molecule; product; bond dissociation enthalpy (kJ/mol)
- carbamoyl: N#Cc1c[nH]c2cc(C(N)=O)ccc12; N#Cc1c[nH]c2[c]c(C(N)=O)ccc12 + [H]; 475
- isopropyl: CC(C)c1ccc2c(C#N)c[nH]c2c1; CC(C)c1[c]c2[nH]cc(C#N)c2cc1 + [H]; 475
- cyclopropyl: N#Cc1c[nH]c2cc(C3CC3)ccc12; N#Cc1c[nH]c2[c]c(C3CC3)ccc12 + [H]; 476
- H: N#Cc1c[nH]c2ccccc12; N#Cc1c[nH]c2[c]cccc12 + [H]; 477
- vinyl: C=Cc1ccc2c(C#N)c[nH]c2c1; C=Cc1[c]c2[nH]cc(C#N)c2cc1 + [H]; 477
- methyl: Cc1ccc2c(C#N)c[nH]c2c1; Cc1[c]c2[nH]cc(C#N)c2cc1 + [H]; 477
- acetoxy: CC(=O)Oc1ccc2c(C#N)c[nH]c2c1; CC(=O)Oc1[c]c2[nH]cc(C#N)c2cc1 + [H]; 477
- methoxy: COc1ccc2c(C#N)c[nH]c2c1; COc1[c]c2[nH]cc(C#N)c2cc1 + [H]; 478
- hydroxymethyl: N#Cc1c[nH]c2cc(CO)ccc12; N#Cc1c[nH]c2[c]c(CO)ccc12 + [H]; 481
- carboxy: N#Cc1c[nH]c2cc(C(=O)O)ccc12; N#Cc1c[nH]c2[c]c(C(=O)O)ccc12 + [H]; 482
- hydroxy: N#Cc1c[nH]c2cc(O)ccc12; N#Cc1c[nH]c2[c]c(O)ccc12 + [H]; 483
- cyano: N#Cc1ccc2c(C#N)c[nH]c2c1; N#Cc1[c]c2[nH]cc(C#N)c2cc1 + [H]; 484

Deprotonation enthalpy

substituent: molecule; product; deprotonation enthalpy (kJ/mol)
- carboxy: C#CCOC(=O)C(O)C(=O)O; C#CCOC(=O)[C-](O)C(=O)O; 1392
- acetyl: C#CCOC(=O)C(O)C(C)=O; C#CCOC(=O)[C-](O)C(C)=O; 1412
- methoxycarbonyl: C#CCOC(=O)C(O)C(=O)OC; C#CCOC(=O)[C-](O)C(=O)OC; 1443
- methylsulfonyl: C#CCOC(=O)C(O)S(C)(=O)=O; C#CCOC(=O)[C-](O)S(C)(=O)=O; 1446
- phenyl: C#CCOC(=O)C(O)c1ccccc1; C#CCOC(=O)[C-](O)c1ccccc1; 1463
- mercapto: C#CCOC(=O)C(O)S; C#CCOC(=O)[C-](O)S; 1503
- benzyl: C#CCOC(=O)C(O)Cc1ccccc1; C#CCOC(=O)[C-](O)Cc1ccccc1; 1516
- chloro: C#CCOC(=O)C(O)Cl; C#CCOC(=O)[C-](O)Cl; 1528
- methyl: C#CCOC(=O)C(C)O; C#CCOC(=O)[C-](C)O; 1532
- acetoxy: C#CCOC(=O)C(O)OC(C)=O; C#CCOC(=O)[C-](O)OC(C)=O; 1540
- amino: C#CCOC(=O)C(N)O; C#CCOC(=O)[C-](N)O; 1545
- fluoro: C#CCOC(=O)C(O)F; C#CCOC(=O)[C-](O)F; 1563

Proton affinity

substituent: molecule; product; proton affinity (kJ/mol)
- cyano: C=Cc1cc(C#N)[nH]n1; C=Cc1cc(C#N)[nH][nH+]1; 851
- trifluoromethyl: C=Cc1cc(C(F)(F)F)[nH]n1; C=Cc1cc(C(F)(F)F)[nH][nH+]1; 869
- mercapto: C=Cc1cc(S)[nH]n1; C=Cc1cc(S)[nH][nH+]1; 904
- H: C=Cc1cc[nH]n1; C=Cc1cc[nH][nH+]1; 907
- silyl: C=Cc1cc([SiH3])[nH]n1; C=Cc1cc([SiH3])[nH][nH+]1; 914
- 4-chlorophenyl: C=Cc1cc(-c2ccc(Cl)cc2)[nH]n1; C=Cc1cc(-c2ccc(Cl)cc2)[nH][nH+]1; 922
- methyl: C=Cc1cc(C)[nH]n1; C=Cc1cc(C)[nH][nH+]1; 926
- isopropenyl: C=Cc1cc(C(=C)C)[nH]n1; C=Cc1cc(C(=C)C)[nH][nH+]1; 926
- phenyl: C=Cc1cc(-c2ccccc2)[nH]n1; C=Cc1cc(-c2ccccc2)[nH][nH+]1; 931
- cyclopropyl: C=Cc1cc(C2CC2)[nH]n1; C=Cc1cc(C2CC2)[nH][nH+]1; 936
- aminomethyl: C=Cc1cc(CN)[nH]n1; C=Cc1cc(CN)[nH][nH+]1; 944
- dimethylamino: C=Cc1cc(N(C)C)[nH]n1; C=Cc1cc(N(C)C)[nH][nH+]1; 964